Conformers (calculated, gas phase, atoms numbered as in the SMILES, hydrogens last, ±0.4 kJ/mol)

**CC(C)(C)c1ccnc(Cc2ccccc2)n1**

conformer	shape	relative energy (kJ/mol)
1	C1-C2-C5-C6 3°; N8-C9-C10-C11 94°; C9-C10-C11-C12 -89°	0.00
2	C1-C2-C5-C6 -2°; N8-C9-C10-C11 97°; C9-C10-C11-C12 -95°	0.06
3	C1-C2-C5-C6 -3°; N8-C9-C10-C11 85°; C9-C10-C11-C12 90°	0.31
4	C1-C2-C5-C6 -1°; N8-C9-C10-C11 -104°; C9-C10-C11-C12 81°	0.48
5	C1-C2-C5-C6 -178°; N8-C9-C10-C11 92°; C9-C10-C11-C12 86°	3.90

**CC(C)(C)c1ccnc(O)n1**

conformer	shape	relative energy (kJ/mol)
1	C1-C2-C5-C6 0°; N8-C9-O10-H23 0°	0.00
2	C1-C2-C5-C6 0°; N8-C9-O10-H23 180°	1.34
3	C1-C2-C5-C6 180°; N8-C9-O10-H23 0°	3.93
4	C1-C2-C5-C6 -180°; N8-C9-O10-H23 -180°	4.97

**CC(C)(C)c1nccc(C2CC2)n1**

conformer	shape	relative energy (kJ/mol)
1	C1-C2-C5-N6 175°; C8-C9-C10-C11 -146°	0.00
2	C1-C2-C5-N6 120°; C8-C9-C10-C11 33°	7.73

**CC(C)c1ccnc(-c2ccccc2)n1**

conformer	shape	relative energy (kJ/mol)
1	C1-C2-C4-C5 -118°; N7-C8-C9-C10 180°	0.00
2	C1-C2-C4-C5 36°; N7-C8-C9-C10 -180°	3.17

**CC(C)c1ccnc(C#N)n1**

conformer	shape	relative energy (kJ/mol)
1	C1-C2-C4-C5 118°	0.00
2	C1-C2-C4-C5 62°	3.46

**CC(C)c1ccnc(C(=O)O)n1**

conformer	shape	relative energy (kJ/mol)
1	C1-C2-C4-C5 119°; N7-C8-C9-O10 180°; C8-C9-O11-H22 0°; hydrogen bond O11-H···N7 1.97 Å	0.00
2	C1-C2-C4-C5 -118°; N7-C8-C9-O10 0°; C8-C9-O11-H22 0°; hydrogen bond O11-H···N12 1.96 Å	2.80
3	C1-C2-C4-C5 61°; N7-C8-C9-O10 179°; C8-C9-O11-H22 0°; hydrogen bond O11-H···N7 1.97 Å	4.29
4	C1-C2-C4-C5 62°; N7-C8-C9-O10 0°; C8-C9-O11-H22 0°; hydrogen bond O11-H···N12 1.96 Å	5.41
5	C1-C2-C4-C5 119°; N7-C8-C9-O10 180°; C8-C9-O11-H22 180°	12.38